# Computed conformers of C[C@@H]1CCNC[C@H]1C[C@@H](/C=C/N1CCCCCC1)c1cocn1 (gas phase, atoms numbered as in the SMILES, hydrogens last, ±0.4 kJ/mol)

conformer: shape, ΔE (kJ/mol)
1: C6-C7-C8-C9 -56°; C7-C8-C9-C10 179°; C8-C9-C10-C11 124°; C10-C11-N12-C13 -8°; C8-C9-C19-C20 129°; C1 on C2 equatorial; C8 on C7 equatorial, 0.0
2: C6-C7-C8-C9 -63°; C7-C8-C9-C10 84°; C8-C9-C10-C11 -129°; C10-C11-N12-C13 -160°; C8-C9-C19-C20 -130°; C1 on C2 equatorial; C8 on C7 equatorial, 2.2
3: C6-C7-C8-C9 -53°; C7-C8-C9-C10 176°; C8-C9-C10-C11 -124°; C10-C11-N12-C13 -164°; C8-C9-C19-C20 -114°; C1 on C2 equatorial; C8 on C7 equatorial, 3.6
4: C6-C7-C8-C9 -63°; C7-C8-C9-C10 179°; C8-C9-C10-C11 2°; C10-C11-N12-C13 -164°; C8-C9-C19-C20 124°; C1 on C2 equatorial; C8 on C7 equatorial, 3.9
5: C6-C7-C8-C9 -63°; C7-C8-C9-C10 -48°; C8-C9-C10-C11 -117°; C10-C11-N12-C13 -165°; C8-C9-C19-C20 -145°; C1 on C2 axial; C8 on C7 axial, 6.5